Computed bonds broken and formed (gas phase, 298.15 K, bond dissociation enthalpies in kcal/mol, from a machine-learned potential, ±0.5 kcal/mol):

C=CCOC(C=C)C(F)(F)F + ammonia, N -> NC(F)(F)F + C=CCOCC=C; broken C-C in C=CCOC(C=C)C(F)(F)F 79.1, N-H in ammonia, N 107.2; formed C-N in NC(F)(F)F 104.3, C-H in C=CCOCC=C 80.3; ΔH 186.3 - 184.6 = 1.7 kcal/mol

C=C(C)C1CNC1=O + hydrogen peroxide, OO -> methanol, CO + C=C(O)C1CNC1=O; broken C-C in C=C(C)C1CNC1=O 100.7, O-O in hydrogen peroxide, OO 50.1; formed C-O in methanol, CO 91.8, C-O in C=C(O)C1CNC1=O 111.0; ΔH 150.8 - 202.8 = -52.0 kcal/mol